**Conformers of NNCC(=O)c1ccc(Br)cc1C(F)(F)F (computed, gas phase, atoms numbered as in the SMILES, hydrogens last, from a machine-learned potential, ±0.4 kJ/mol)**

conformer	shape	relative energy (kJ/mol)
1	H17-N1-N2-C3 -88°; N1-N2-C3-C4 63°; N2-C3-C4-O5 16°; C3-C4-C6-C7 60°; C11-C12-C13-F14 -139°	0.0
2	H17-N1-N2-C3 -89°; N1-N2-C3-C4 61°; N2-C3-C4-O5 16°; C3-C4-C6-C7 126°; C11-C12-C13-F14 19°	2.4
3	H17-N1-N2-C3 -86°; N1-N2-C3-C4 64°; N2-C3-C4-O5 16°; C3-C4-C6-C7 -34°; C11-C12-C13-F14 16°	4.4
4	H17-N1-N2-C3 30°; N1-N2-C3-C4 69°; N2-C3-C4-O5 -144°; C3-C4-C6-C7 42°; C11-C12-C13-F14 -18°	12.4
5	H17-N1-N2-C3 34°; N1-N2-C3-C4 -158°; N2-C3-C4-O5 19°; C3-C4-C6-C7 60°; C11-C12-C13-F14 -20°	14.6